Conformers of c1nnc2c(n1)[C@H]1OCC[C@H]1C2, calculated (isolated molecules, atoms numbered as in the SMILES, hydrogens last, ±0.1 kcal/mol)

conformer: shape; ΔE (kcal/mol)
- 1: differs in other angles; 0.00
- 2: differs in other angles; 0.45